Binding of pairs of molecules (calculated, isolated molecules, best geometry found, against the relaxed molecules far apart, ±0.4 kJ/mol)

pair,energy gained on contact (kJ/mol),closest contact
ammonia (N) with fluoroform (FC(F)F),18.1,N···H 2.31 Å
C[C@@H](O)C#N with furan (c1ccoc1),25.2,H···C 2.42 Å
pyrrole (c1cc[nH]c1) with aniline (Nc1ccccc1),29.4,H···N 2.12 Å
ethanol (CCO) with hydrazine (NN),32.6,H···N 1.96 Å

9
N and FC(F)F, energy gained on contact 18.1 kJ/mol
N 1.1222 0.6056 -1.2625
H 2.0545 0.3083 -1.0063
H 0.9046 0.1474 -2.1377
H 1.1808 1.5955 -1.4620
F -1.9925 -1.1962 0.5463
C -1.0122 -0.5000 1.1262
F -1.5722 0.4115 1.9241
F -0.3102 -1.3394 1.8911
H -0.3750 -0.0327 0.3809

19
C[C@@H](O)C#N and c1ccoc1, energy gained on contact 25.2 kJ/mol
C -0.8675 -0.0534 -2.8939
C -0.6307 -0.1306 -1.3995
O -0.2203 1.1441 -0.9608
C -1.8628 -0.5605 -0.6980
N -2.8130 -0.8991 -0.1327
H -1.1802 -1.0201 -3.2820
H -1.6379 0.6835 -3.1074
H 0.0572 0.2488 -3.3788
H 0.1319 -0.8823 -1.1787
H 0.0128 1.0913 -0.0270
C 0.5184 0.8391 2.3252
C 1.8570 0.6104 1.8623
C 1.8763 -0.6591 1.3902
O 0.6519 -1.2381 1.5203
C -0.1617 -0.3123 2.0950
H 0.1219 1.7319 2.7747
H 2.6844 1.2963 1.8813
H 2.6419 -1.2730 0.9542
H -1.1794 -0.6167 2.2556

24
c1cc[nH]c1 and Nc1ccccc1, energy gained on contact 29.4 kJ/mol
C 0.1357 2.5712 -1.8197
C 1.4197 2.5836 -2.4294
C 2.0923 1.4719 -1.9811
N 1.2672 0.7935 -1.1275
C 0.0732 1.4530 -1.0223
H -0.6497 3.2951 -1.9500
H 1.8054 3.3184 -3.1142
H 3.0826 1.1138 -2.1979
H 1.4953 -0.0698 -0.6565
H -0.7143 1.0734 -0.3947
N 1.4230 -1.8455 0.5051
C 0.1237 -1.5082 0.9352
C -0.9875 -1.9019 0.1912
C -2.2587 -1.4815 0.5613
C -2.4375 -0.6646 1.6724
C -1.3276 -0.2729 2.4133
C -0.0535 -0.6885 2.0488
H 2.0905 -1.8913 1.2596
H 1.4532 -2.6966 -0.0346
H -0.8535 -2.5243 -0.6840
H -3.1112 -1.7914 -0.0262
H -3.4267 -0.3366 1.9557
H -1.4500 0.3648 3.2772
H 0.8084 -0.3657 2.6184